## Calculated bonds broken and formed (isolated molecules, 298.15 K, bond dissociation enthalpies in kJ/mol, ±3 kJ/mol)

CS(=O)(=O)C1CC(=O)N(S)C1 + CCl → CS + CS(=O)(=O)C1CC(=O)N(Cl)C1
Broken: S-N in CS(=O)(=O)C1CC(=O)N(S)C1 296.2, C-Cl in CCl 349.7
Formed: S-C in CS 311.1, N-Cl in CS(=O)(=O)C1CC(=O)N(Cl)C1 264.8
ΔH = 645.9 - 575.9 = 70.0 kJ/mol

CS(=O)(=O)C1CC(=O)N(c2ccccc2)C1 + ClCl → CS(=O)(=O)C1CC(=O)N(c2ccc(Cl)cc2)C1 + Cl
Broken: C-H in CS(=O)(=O)C1CC(=O)N(c2ccccc2)C1 475.4, Cl-Cl in ClCl 242.0
Formed: C-Cl in CS(=O)(=O)C1CC(=O)N(c2ccc(Cl)cc2)C1 407.1, H-Cl in Cl 431.1
ΔH = 717.4 - 838.2 = -120.8 kJ/mol